Geometry, calculated (isolated molecules, Å, at the energy minimum)

**C[Si](C)(C)[C@@H](CF)c1ccccc1, C11H17FSi**

Rotational constants (GHz): 1.079, 0.506, 0.431

30
C[Si](C)(C)[C@@H](CF)c1ccccc1 C11H17FSi
C 1.480 -1.799 0.198
Si -0.349 -1.560 -0.059
C -0.740 -1.605 -1.886
C -1.319 -2.886 0.831
C -0.923 0.138 0.593
C -1.072 0.161 2.100
F 0.046 -0.402 2.729
C -0.073 1.251 0.038
C -0.444 1.893 -1.146
C 0.339 2.905 -1.689
C 1.512 3.297 -1.054
C 1.892 2.666 0.125
C 1.111 1.649 0.665
H 1.726 -1.817 1.259
H 2.051 -0.996 -0.270
H 1.802 -2.743 -0.246
H -0.419 -2.551 -2.325
H -0.228 -0.801 -2.416
H -1.811 -1.500 -2.067
H -1.059 -3.874 0.447
H -1.106 -2.879 1.901
H -2.394 -2.753 0.696
H -1.936 0.257 0.190
H -1.165 1.177 2.486
H -1.932 -0.429 2.413
H -1.362 1.601 -1.642
H 0.028 3.391 -2.604
H 2.121 4.086 -1.472
H 2.802 2.963 0.628
H 1.425 1.159 1.576

**CO[C@@](C)(O)Cc1ccc([N+](=O)[O-])cc1, C10H13NO4**

Rotational constants (GHz): 1.520, 0.280, 0.262

28
CO[C@@](C)(O)Cc1ccc([N+](=O)[O-])cc1 C10H13NO4
C -0.311 -2.920 -1.451
O 0.345 -1.835 -0.815
C 0.586 -0.711 -1.633
C 1.392 -1.048 -2.871
O -0.624 -0.157 -2.092
C 1.345 0.274 -0.735
C 0.530 0.749 0.432
C 0.447 -0.009 1.604
C -0.329 0.415 2.672
C -1.029 1.607 2.552
N -1.853 2.063 3.678
O -1.885 1.360 4.677
O -2.458 3.117 3.547
C -0.974 2.384 1.407
C -0.188 1.943 0.349
H -1.164 -2.576 -2.035
H 0.373 -3.474 -2.096
H -0.657 -3.575 -0.658
H 1.620 -0.136 -3.417
H 0.823 -1.700 -3.529
H 2.320 -1.541 -2.589
H -1.128 0.119 -1.320
H 1.637 1.124 -1.351
H 2.250 -0.224 -0.387
H 0.989 -0.940 1.670
H -0.402 -0.156 3.584
H -1.530 3.306 1.358
H -0.125 2.540 -0.551

**CN(C)C#CCC1(Cl)CCC1, C9H14ClN**

Rotational constants (GHz): 2.118, 0.410, 0.392

25
CN(C)C#CCC1(Cl)CCC1 C9H14ClN
C -1.258 -1.062 -2.917
N -0.122 -1.190 -2.014
C 1.084 -1.684 -2.667
C 0.075 -0.119 -1.212
C 0.239 0.822 -0.471
C 0.415 1.918 0.480
C 0.184 1.505 1.932
Cl 0.425 2.976 2.932
C -1.132 0.751 2.204
C -0.321 -0.563 2.303
C 0.978 0.271 2.403
H -2.130 -0.744 -2.352
H -1.461 -2.033 -3.365
H -1.067 -0.336 -3.715
H 1.442 -0.994 -3.439
H 0.864 -2.645 -3.126
H 1.865 -1.817 -1.924
H -0.276 2.727 0.238
H 1.424 2.325 0.393
H -1.566 1.046 3.155
H -1.883 0.819 1.419
H -0.546 -1.197 3.157
H -0.367 -1.147 1.389
H 1.814 -0.020 1.769
H 1.319 0.391 3.428

**C=C(B(O)OCBr)c1ccc(C)c(O)c1NC(C)=O, C12H15BBrNO4**

Rotational constants (GHz): 0.570, 0.169, 0.141

34
C=C(B(O)OCBr)c1ccc(C)c(O)c1NC(C)=O C12H15BBrNO4
C -0.353 3.005 -0.753
C -0.611 1.706 -0.536
B -1.385 0.862 -1.606
O -1.882 -0.378 -1.371
O -1.590 1.423 -2.843
C -2.227 0.698 -3.834
Br -0.948 -0.399 -4.836
C -0.246 1.058 0.749
C -0.718 1.544 1.963
C -0.402 0.891 3.150
C 0.370 -0.262 3.158
C 0.707 -0.989 4.425
C 0.862 -0.756 1.941
O 1.655 -1.847 1.986
C 0.567 -0.089 0.746
N 1.155 -0.463 -0.493
C 1.234 -1.714 -1.010
C 1.788 -1.817 -2.403
O 0.894 -2.708 -0.375
H 0.161 3.612 -0.016
H -0.657 3.481 -1.675
H -1.684 -0.707 -0.490
H -2.644 1.381 -4.562
H -2.957 -0.002 -3.446
H -1.353 2.419 1.968
H -0.779 1.275 4.089
H 0.254 -0.494 5.281
H 1.785 -1.033 4.574
H 0.354 -2.019 4.383
H 1.480 -2.369 1.176
H 1.393 0.299 -1.107
H 1.863 -0.857 -2.907
H 1.139 -2.474 -2.976
H 2.774 -2.276 -2.347

**CS[C@@H](Cc1ccc(N)cc1)OC(C)=O, C11H15NO2S**

Rotational constants (GHz): 0.975, 0.305, 0.268

30
CS[C@@H](Cc1ccc(N)cc1)OC(C)=O C11H15NO2S
C 1.068 0.778 4.133
S -0.413 1.421 3.333
C -0.270 0.580 1.750
C -1.510 0.849 0.909
C -1.438 0.140 -0.415
C -1.782 -1.206 -0.527
C -1.672 -1.882 -1.733
C -1.207 -1.224 -2.873
N -1.159 -1.881 -4.105
C -0.858 0.124 -2.770
C -0.972 0.789 -1.556
O 0.864 1.069 1.017
C 1.897 0.218 0.840
C 2.914 0.820 -0.082
O 1.973 -0.873 1.342
H 1.962 1.121 3.618
H 1.051 -0.308 4.160
H 1.070 1.168 5.147
H -0.129 -0.485 1.920
H -1.604 1.926 0.760
H -2.379 0.515 1.477
H -2.145 -1.739 0.344
H -1.953 -2.926 -1.797
H -1.059 -2.880 -4.037
H -0.498 -1.492 -4.756
H -0.506 0.652 -3.646
H -0.692 1.833 -1.495
H 3.841 0.262 -0.012
H 2.530 0.761 -1.100
H 3.072 1.869 0.156

**O=C(O)c1cncc(Cc2ccccc2)c1, C13H11NO2**

Rotational constants (GHz): 0.927, 0.302, 0.259

27
O=C(O)c1cncc(Cc2ccccc2)c1 C13H11NO2
O -2.989 -2.146 -1.217
C -2.703 -1.343 -2.068
O -3.537 -1.025 -3.077
C -1.419 -0.605 -2.128
C -1.131 0.313 -3.139
N 0.019 0.980 -3.204
C 0.919 0.741 -2.246
C 0.736 -0.150 -1.189
C 1.795 -0.340 -0.134
C 1.334 0.118 1.229
C 1.169 -0.787 2.273
C 0.733 -0.356 3.524
C 0.458 0.987 3.740
C 0.618 1.900 2.701
C 1.051 1.467 1.455
C -0.472 -0.834 -1.138
H -4.332 -1.556 -2.941
H -1.854 0.512 -3.917
H 1.848 1.295 -2.322
H 2.074 -1.394 -0.083
H 2.688 0.213 -0.427
H 1.385 -1.835 2.109
H 0.610 -1.071 4.325
H 0.122 1.324 4.711
H 0.406 2.947 2.862
H 1.168 2.179 0.647
H -0.694 -1.534 -0.343